Enthalpies of homolysis (calculated, gas phase, 298.15 K, some bonds left out, from a machine-learned potential, ±0.5 kcal/mol)

CC(C)CC(=O)N(C)CCl

{"bond": "C-C", "radicals_formed": "methyl radical ([CH3]) + C[CH]CC(=O)N(C)CCl", "enthalpy_of_homolysis_kcal_per_mol": 88.6}
{"bond": "C-C", "radicals_formed": "isopropyl radical (C[CH]C) + [CH2]C(=O)N(C)CCl", "enthalpy_of_homolysis_kcal_per_mol": 85.2}
{"bond": "C-C", "radicals_formed": "[CH2]C(C)C + CN([C]=O)CCl", "enthalpy_of_homolysis_kcal_per_mol": 87.4}
{"bond": "C-N", "radicals_formed": "CC(C)C[C]=O + C[N]CCl", "enthalpy_of_homolysis_kcal_per_mol": 92.0}
{"bond": "C-N", "radicals_formed": "CC(C)CC(=O)[N]CCl + methyl radical ([CH3])", "enthalpy_of_homolysis_kcal_per_mol": 93.0}
{"bond": "C-N", "radicals_formed": "C[N]C(=O)CC(C)C + [CH2]Cl", "enthalpy_of_homolysis_kcal_per_mol": 90.2}
{"bond": "C-Cl", "radicals_formed": "[CH2]N(C)C(=O)CC(C)C + chlorine atom ([Cl])", "enthalpy_of_homolysis_kcal_per_mol": 78.1}
{"bond": "C-H", "radicals_formed": "[CH2]C(C)CC(=O)N(C)CCl + hydrogen atom ([H])", "enthalpy_of_homolysis_kcal_per_mol": 101.8}
{"bond": "C-H", "radicals_formed": "C[C](C)CC(=O)N(C)CCl + hydrogen atom ([H])", "enthalpy_of_homolysis_kcal_per_mol": 96.8}
{"bond": "C-H", "radicals_formed": "CC(C)[CH]C(=O)N(C)CCl + hydrogen atom ([H])", "enthalpy_of_homolysis_kcal_per_mol": 95.0}
{"bond": "C-H", "radicals_formed": "[CH2]N(CCl)C(=O)CC(C)C + hydrogen atom ([H])", "enthalpy_of_homolysis_kcal_per_mol": 94.8}
{"bond": "C-H", "radicals_formed": "CC(C)CC(=O)N(C)[CH]Cl + hydrogen atom ([H])", "enthalpy_of_homolysis_kcal_per_mol": 95.7}

CC(C)CC(=O)N(C)CO

{"bond": "C-C", "radicals_formed": "methyl radical ([CH3]) + C[CH]CC(=O)N(C)CO", "enthalpy_of_homolysis_kcal_per_mol": 88.8}
{"bond": "C-C", "radicals_formed": "isopropyl radical (C[CH]C) + [CH2]C(=O)N(C)CO", "enthalpy_of_homolysis_kcal_per_mol": 85.0}
{"bond": "C-C", "radicals_formed": "[CH2]C(C)C + CN([C]=O)CO", "enthalpy_of_homolysis_kcal_per_mol": 87.4}
{"bond": "C-N", "radicals_formed": "CC(C)C[C]=O + C[N]CO", "enthalpy_of_homolysis_kcal_per_mol": 92.1}
{"bond": "C-N", "radicals_formed": "CC(C)CC(=O)[N]CO + methyl radical ([CH3])", "enthalpy_of_homolysis_kcal_per_mol": 89.8}
{"bond": "C-N", "radicals_formed": "C[N]C(=O)CC(C)C + [CH2]O", "enthalpy_of_homolysis_kcal_per_mol": 91.9}
{"bond": "C-O", "radicals_formed": "[CH2]N(C)C(=O)CC(C)C + hydroxyl radical ([OH])", "enthalpy_of_homolysis_kcal_per_mol": 91.2}
{"bond": "C-H", "radicals_formed": "[CH2]C(C)CC(=O)N(C)CO + hydrogen atom ([H])", "enthalpy_of_homolysis_kcal_per_mol": 102.6}
{"bond": "C-H", "radicals_formed": "C[C](C)CC(=O)N(C)CO + hydrogen atom ([H])", "enthalpy_of_homolysis_kcal_per_mol": 96.9}
{"bond": "C-H", "radicals_formed": "[CH2]N(CO)C(=O)CC(C)C + hydrogen atom ([H])", "enthalpy_of_homolysis_kcal_per_mol": 92.6}
{"bond": "C-H", "radicals_formed": "CC(C)CC(=O)N(C)[CH]O + hydrogen atom ([H])", "enthalpy_of_homolysis_kcal_per_mol": 92.6}
{"bond": "O-H", "radicals_formed": "CC(C)CC(=O)N(C)C[O] + hydrogen atom ([H])", "enthalpy_of_homolysis_kcal_per_mol": 107.3}

CC(C)CC(=O)N(C)CS

{"bond": "C-C", "radicals_formed": "methyl radical ([CH3]) + C[CH]CC(=O)N(C)CS", "enthalpy_of_homolysis_kcal_per_mol": 88.6}
{"bond": "C-C", "radicals_formed": "isopropyl radical (C[CH]C) + [CH2]C(=O)N(C)CS", "enthalpy_of_homolysis_kcal_per_mol": 85.1}
{"bond": "C-C", "radicals_formed": "[CH2]C(C)C + CN([C]=O)CS", "enthalpy_of_homolysis_kcal_per_mol": 87.2}
{"bond": "C-N", "radicals_formed": "CC(C)C[C]=O + C[N]CS", "enthalpy_of_homolysis_kcal_per_mol": 91.7}
{"bond": "C-N", "radicals_formed": "CC(C)CC(=O)[N]CS + methyl radical ([CH3])", "enthalpy_of_homolysis_kcal_per_mol": 89.6}
{"bond": "C-N", "radicals_formed": "C[N]C(=O)CC(C)C + [CH2]S", "enthalpy_of_homolysis_kcal_per_mol": 85.2}
{"bond": "C-S", "radicals_formed": "[CH2]N(C)C(=O)CC(C)C + sulfanyl radical ([SH])", "enthalpy_of_homolysis_kcal_per_mol": 68.2}
{"bond": "C-H", "radicals_formed": "[CH2]C(C)CC(=O)N(C)CS + hydrogen atom ([H])", "enthalpy_of_homolysis_kcal_per_mol": 101.9}
{"bond": "C-H", "radicals_formed": "C[C](C)CC(=O)N(C)CS + hydrogen atom ([H])", "enthalpy_of_homolysis_kcal_per_mol": 96.9}
{"bond": "C-H", "radicals_formed": "CC(C)[CH]C(=O)N(C)CS + hydrogen atom ([H])", "enthalpy_of_homolysis_kcal_per_mol": 94.8}
{"bond": "C-H", "radicals_formed": "[CH2]N(CS)C(=O)CC(C)C + hydrogen atom ([H])", "enthalpy_of_homolysis_kcal_per_mol": 93.3}
{"bond": "C-H", "radicals_formed": "CC(C)CC(=O)N(C)[CH]S + hydrogen atom ([H])", "enthalpy_of_homolysis_kcal_per_mol": 92.9}
{"bond": "S-H", "radicals_formed": "CC(C)CC(=O)N(C)C[S] + hydrogen atom ([H])", "enthalpy_of_homolysis_kcal_per_mol": 88.5}

CC(C)CC(=O)N(C)CS(C)(=O)=O

{"bond": "C-C", "radicals_formed": "methyl radical ([CH3]) + C[CH]CC(=O)N(C)CS(C)(=O)=O", "enthalpy_of_homolysis_kcal_per_mol": 88.9}
{"bond": "C-C", "radicals_formed": "isopropyl radical (C[CH]C) + [CH2]C(=O)N(C)CS(C)(=O)=O", "enthalpy_of_homolysis_kcal_per_mol": 85.1}
{"bond": "C-C", "radicals_formed": "[CH2]C(C)C + CN([C]=O)CS(C)(=O)=O", "enthalpy_of_homolysis_kcal_per_mol": 88.1}
{"bond": "C-N", "radicals_formed": "CC(C)C[C]=O + C[N]CS(C)(=O)=O", "enthalpy_of_homolysis_kcal_per_mol": 92.1}
{"bond": "C-N", "radicals_formed": "CC(C)CC(=O)[N]CS(C)(=O)=O + methyl radical ([CH3])", "enthalpy_of_homolysis_kcal_per_mol": 92.2}
{"bond": "C-N", "radicals_formed": "C[N]C(=O)CC(C)C + [CH2]S(C)(=O)=O", "enthalpy_of_homolysis_kcal_per_mol": 93.9}
{"bond": "C-S", "radicals_formed": "[CH2]N(C)C(=O)CC(C)C + C[S](=O)=O", "enthalpy_of_homolysis_kcal_per_mol": 65.0}
{"bond": "C-S", "radicals_formed": "CC(C)CC(=O)N(C)C[S](=O)=O + methyl radical ([CH3])", "enthalpy_of_homolysis_kcal_per_mol": 70.9}
{"bond": "C-H", "radicals_formed": "[CH2]C(C)CC(=O)N(C)CS(C)(=O)=O + hydrogen atom ([H])", "enthalpy_of_homolysis_kcal_per_mol": 101.9}
{"bond": "C-H", "radicals_formed": "C[C](C)CC(=O)N(C)CS(C)(=O)=O + hydrogen atom ([H])", "enthalpy_of_homolysis_kcal_per_mol": 96.9}
{"bond": "C-H", "radicals_formed": "CC(C)[CH]C(=O)N(C)CS(C)(=O)=O + hydrogen atom ([H])", "enthalpy_of_homolysis_kcal_per_mol": 94.5}
{"bond": "C-H", "radicals_formed": "[CH2]N(CS(C)(=O)=O)C(=O)CC(C)C + hydrogen atom ([H])", "enthalpy_of_homolysis_kcal_per_mol": 94.3}
{"bond": "C-H", "radicals_formed": "CC(C)CC(=O)N(C)[CH]S(C)(=O)=O + hydrogen atom ([H])", "enthalpy_of_homolysis_kcal_per_mol": 97.9}
{"bond": "C-H", "radicals_formed": "[CH2]S(=O)(=O)CN(C)C(=O)CC(C)C + hydrogen atom ([H])", "enthalpy_of_homolysis_kcal_per_mol": 104.5}

CC(C)CC(=O)N(C)C[N+](=O)[O-]

{"bond": "C-C", "radicals_formed": "methyl radical ([CH3]) + C[CH]CC(=O)N(C)C[N+](=O)[O-]", "enthalpy_of_homolysis_kcal_per_mol": 88.9}
{"bond": "C-C", "radicals_formed": "isopropyl radical (C[CH]C) + [CH2]C(=O)N(C)C[N+](=O)[O-]", "enthalpy_of_homolysis_kcal_per_mol": 85.3}
{"bond": "C-C", "radicals_formed": "[CH2]C(C)C + CN([C]=O)C[N+](=O)[O-]", "enthalpy_of_homolysis_kcal_per_mol": 88.5}
{"bond": "C-N", "radicals_formed": "CC(C)C[C]=O + C[N]C[N+](=O)[O-]", "enthalpy_of_homolysis_kcal_per_mol": 94.5}
{"bond": "C-N", "radicals_formed": "CC(C)CC(=O)[N]C[N+](=O)[O-] + methyl radical ([CH3])", "enthalpy_of_homolysis_kcal_per_mol": 92.1}
{"bond": "C-N", "radicals_formed": "C[N]C(=O)CC(C)C + [CH2][N+](=O)[O-]", "enthalpy_of_homolysis_kcal_per_mol": 91.8}
{"bond": "C-H", "radicals_formed": "[CH2]C(C)CC(=O)N(C)C[N+](=O)[O-] + hydrogen atom ([H])", "enthalpy_of_homolysis_kcal_per_mol": 102.0}
{"bond": "C-H", "radicals_formed": "C[C](C)CC(=O)N(C)C[N+](=O)[O-] + hydrogen atom ([H])", "enthalpy_of_homolysis_kcal_per_mol": 96.9}
{"bond": "C-H", "radicals_formed": "CC(C)[CH]C(=O)N(C)C[N+](=O)[O-] + hydrogen atom ([H])", "enthalpy_of_homolysis_kcal_per_mol": 94.5}
{"bond": "C-H", "radicals_formed": "[CH2]N(C[N+](=O)[O-])C(=O)CC(C)C + hydrogen atom ([H])", "enthalpy_of_homolysis_kcal_per_mol": 95.0}
{"bond": "C-H", "radicals_formed": "CC(C)CC(=O)N(C)[CH][N+](=O)[O-] + hydrogen atom ([H])", "enthalpy_of_homolysis_kcal_per_mol": 93.8}
{"bond": "C-N", "radicals_formed": "[CH2]N(C)C(=O)CC(C)C + O=[N+][O-]", "enthalpy_of_homolysis_kcal_per_mol": 54.7}

CC(C)CC(=O)N(C)Cc1ccccc1

{"bond": "C-C", "radicals_formed": "methyl radical ([CH3]) + C[CH]CC(=O)N(C)Cc1ccccc1", "enthalpy_of_homolysis_kcal_per_mol": 88.4}
{"bond": "C-C", "radicals_formed": "isopropyl radical (C[CH]C) + [CH2]C(=O)N(C)Cc1ccccc1", "enthalpy_of_homolysis_kcal_per_mol": 85.1}
{"bond": "C-C", "radicals_formed": "[CH2]C(C)C + CN([C]=O)Cc1ccccc1", "enthalpy_of_homolysis_kcal_per_mol": 85.8}
{"bond": "C-N", "radicals_formed": "CC(C)C[C]=O + C[N]Cc1ccccc1", "enthalpy_of_homolysis_kcal_per_mol": 91.4}
{"bond": "C-N", "radicals_formed": "CC(C)CC(=O)[N]Cc1ccccc1 + methyl radical ([CH3])", "enthalpy_of_homolysis_kcal_per_mol": 88.5}
{"bond": "C-N", "radicals_formed": "C[N]C(=O)CC(C)C + benzyl radical ([CH2]c1ccccc1)", "enthalpy_of_homolysis_kcal_per_mol": 78.0}
{"bond": "C-C", "radicals_formed": "[CH2]N(C)C(=O)CC(C)C + phenyl radical ([c]1ccccc1)", "enthalpy_of_homolysis_kcal_per_mol": 94.9}
{"bond": "C-H", "radicals_formed": "[CH2]C(C)CC(=O)N(C)Cc1ccccc1 + hydrogen atom ([H])", "enthalpy_of_homolysis_kcal_per_mol": 101.8}
{"bond": "C-H", "radicals_formed": "C[C](C)CC(=O)N(C)Cc1ccccc1 + hydrogen atom ([H])", "enthalpy_of_homolysis_kcal_per_mol": 96.7}
{"bond": "C-H", "radicals_formed": "CC(C)[CH]C(=O)N(C)Cc1ccccc1 + hydrogen atom ([H])", "enthalpy_of_homolysis_kcal_per_mol": 94.9}
{"bond": "C-H", "radicals_formed": "[CH2]N(Cc1ccccc1)C(=O)CC(C)C + hydrogen atom ([H])", "enthalpy_of_homolysis_kcal_per_mol": 92.3}
{"bond": "C-H", "radicals_formed": "CC(C)CC(=O)N(C)[CH]c1ccccc1 + hydrogen atom ([H])", "enthalpy_of_homolysis_kcal_per_mol": 85.5}
{"bond": "C-H", "radicals_formed": "CC(C)CC(=O)N(C)Cc1[c]cccc1 + hydrogen atom ([H])", "enthalpy_of_homolysis_kcal_per_mol": 112.5}
{"bond": "C-H", "radicals_formed": "CC(C)CC(=O)N(C)Cc1c[c]ccc1 + hydrogen atom ([H])", "enthalpy_of_homolysis_kcal_per_mol": 112.5}
{"bond": "C-H", "radicals_formed": "CC(C)CC(=O)N(C)Cc1cc[c]cc1 + hydrogen atom ([H])", "enthalpy_of_homolysis_kcal_per_mol": 112.7}